Conformers, computed (gas phase, atoms numbered as in the SMILES, hydrogens last, ±0.1 kcal/mol):

CC(=O)N[C@@H](NC(=O)c1ccccc1)C(=O)O

| conformer | shape | energy above the lowest (kcal/mol) |
| --- | --- | --- |
| 1 | C1-C2-N4-C5 -165°; C2-N4-C5-N6 160°; N4-C5-N6-C7 -79°; C5-N6-C7-O8 12°; N6-C7-C9-C10 17°; hydrogen bond O17-H···O3 1.67 Å | 0.00 |
| 2 | C1-C2-N4-C5 171°; C2-N4-C5-N6 77°; N4-C5-N6-C7 -160°; C5-N6-C7-O8 -17°; N6-C7-C9-C10 15°; hydrogen bond O17-H···O8 1.67 Å | 0.59 |
| 3 | C1-C2-N4-C5 173°; C2-N4-C5-N6 80°; N4-C5-N6-C7 -159°; C5-N6-C7-O8 -16°; N6-C7-C9-C10 -161°; hydrogen bond O17-H···O8 1.68 Å | 0.64 |
| 4 | C1-C2-N4-C5 -176°; C2-N4-C5-N6 70°; N4-C5-N6-C7 66°; C5-N6-C7-O8 7°; N6-C7-C9-C10 159° | 3.65 |
| 5 | C1-C2-N4-C5 -175°; C2-N4-C5-N6 78°; N4-C5-N6-C7 69°; C5-N6-C7-O8 2°; N6-C7-C9-C10 26° | 3.97 |

NCc1cccc(/C=C/CO)c1

| conformer | shape | energy above the lowest (kcal/mol) |
| --- | --- | --- |
| 1 | H13-N1-C2-C3 -176°; N1-C2-C3-C4 -143°; C6-C7-C8-C9 -1°; C8-C9-C10-O11 119°; C9-C10-O11-H24 -55° | 0.00 |
| 2 | H13-N1-C2-C3 -176°; N1-C2-C3-C4 44°; C6-C7-C8-C9 173°; C8-C9-C10-O11 120°; C9-C10-O11-H24 -54° | 0.05 |
| 3 | H13-N1-C2-C3 -59°; N1-C2-C3-C4 81°; C6-C7-C8-C9 176°; C8-C9-C10-O11 -119°; C9-C10-O11-H24 56° | 0.17 |
| 4 | H13-N1-C2-C3 -58°; N1-C2-C3-C4 -88°; C6-C7-C8-C9 6°; C8-C9-C10-O11 119°; C9-C10-O11-H24 -55° | 0.17 |
| 5 | H13-N1-C2-C3 -59°; N1-C2-C3-C4 87°; C6-C7-C8-C9 -9°; C8-C9-C10-O11 121°; C9-C10-O11-H24 -55° | 0.17 |

NCc1cccc(/C=C\CO)c1

| conformer | shape | energy above the lowest (kcal/mol) |
| --- | --- | --- |
| 1 | H13-N1-C2-C3 -67°; N1-C2-C3-C4 143°; C6-C7-C8-C9 145°; C8-C9-C10-O11 -140°; C9-C10-O11-H24 60° | 0.00 |
| 2 | H13-N1-C2-C3 54°; N1-C2-C3-C4 -108°; C6-C7-C8-C9 144°; C8-C9-C10-O11 90°; C9-C10-O11-H24 51° | 0.02 |
| 3 | H13-N1-C2-C3 -178°; N1-C2-C3-C4 47°; C6-C7-C8-C9 149°; C8-C9-C10-O11 89°; C9-C10-O11-H24 48° | 0.22 |
| 4 | H13-N1-C2-C3 -178°; N1-C2-C3-C4 47°; C6-C7-C8-C9 33°; C8-C9-C10-O11 -89°; C9-C10-O11-H24 -48° | 0.48 |
| 5 | H13-N1-C2-C3 -58°; N1-C2-C3-C4 85°; C6-C7-C8-C9 143°; C8-C9-C10-O11 97°; C9-C10-O11-H24 169° | 0.66 |

c1ccc(CO[C@@H]2CCN[C@@H]3CC[C@@H]32)cc1

| conformer | shape | energy above the lowest (kcal/mol) |
| --- | --- | --- |
| 1 | C3-C4-C5-O6 44°; C4-C5-O6-C7 63°; C5-O6-C7-C8 -176° | 0.00 |
| 2 | C3-C4-C5-O6 -50°; C4-C5-O6-C7 -65°; C5-O6-C7-C8 -71° | 0.51 |
| 3 | C3-C4-C5-O6 116°; C4-C5-O6-C7 -68°; C5-O6-C7-C8 -143° | 0.55 |
| 4 | C3-C4-C5-O6 -40°; C4-C5-O6-C7 -70°; C5-O6-C7-C8 -76°; O6 on C7 equatorial; C12 on C11 axial; C13 on C14 axial | 0.56 |
| 5 | C3-C4-C5-O6 -17°; C4-C5-O6-C7 175°; C5-O6-C7-C8 -171° | 0.75 |

c1ccc(CO[C@@H]2CCN[C@@H]3CC[C@H]32)cc1

| conformer | shape | energy above the lowest (kcal/mol) |
| --- | --- | --- |
| 1 | C3-C4-C5-O6 47°; C4-C5-O6-C7 65°; C5-O6-C7-C8 -180°; O6 on C7 equatorial; C12 on C11 equatorial; C13 on C14 equatorial | 0.00 |
| 2 | C3-C4-C5-O6 -134°; C4-C5-O6-C7 64°; C5-O6-C7-C8 180°; O6 on C7 equatorial; C12 on C11 equatorial; C13 on C14 equatorial | 0.00 |
| 3 | C3-C4-C5-O6 -35°; C4-C5-O6-C7 -84°; C5-O6-C7-C8 -170°; O6 on C7 equatorial; C12 on C11 equatorial; C13 on C14 equatorial | 0.23 |
| 4 | C3-C4-C5-O6 160°; C4-C5-O6-C7 176°; C5-O6-C7-C8 -176°; O6 on C7 equatorial; C12 on C11 equatorial; C13 on C14 equatorial | 1.01 |
| 5 | C3-C4-C5-O6 142°; C4-C5-O6-C7 -70°; C5-O6-C7-C8 -90°; O6 on C7 equatorial; C12 on C11 equatorial; C13 on C14 equatorial | 1.06 |

c1ccc(CO[C@@H]2CCN[C@H]3CC[C@@H]32)cc1

| conformer | shape | energy above the lowest (kcal/mol) |
| --- | --- | --- |
| 1 | C3-C4-C5-O6 152°; C4-C5-O6-C7 -174°; C5-O6-C7-C8 -155°; O6 on C7 axial; C12 on C11 equatorial; C13 on C14 equatorial | 0.00 |
| 2 | C3-C4-C5-O6 36°; C4-C5-O6-C7 -171°; C5-O6-C7-C8 -160° | 2.20 |
| 3 | C3-C4-C5-O6 149°; C4-C5-O6-C7 -173°; C5-O6-C7-C8 -161° | 2.23 |
| 4 | C3-C4-C5-O6 143°; C4-C5-O6-C7 -70°; C5-O6-C7-C8 -72° | 2.26 |
| 5 | C3-C4-C5-O6 57°; C4-C5-O6-C7 77°; C5-O6-C7-C8 -83° | 3.19 |